Electron affinities of radicals, computed (gas phase, 298.15 K, from a machine-learned potential, ±0.6 kcal/mol):

radical	anion	electron affinity (kcal/mol)
C[CH]C(=O)C=CCc1ccccc1	C[CH-]C(=O)C=CCc1ccccc1	44.9